Conformers of C[C@@H](c1cnn[nH]1)[C@H]1NCN[C@@](C)(C#Cc2nccs2)[C@H]1C, computed (gas phase, atoms numbered as in the SMILES, hydrogens last, from a machine-learned potential, ±0.4 kJ/mol)

conformer,shape,relative energy (kJ/mol)
1,C1-C2-C3-C4 68°; C1-C2-C8-N9 42°; hydrogen bond N7-H···N17 1.99 Å,0.00
2,C1-C2-C3-C4 58°; C1-C2-C8-N9 59°; C2 on C8 equatorial; C13 on C12 axial; C14 on C12 equatorial; C22 on C21 axial,0.06
3,C1-C2-C3-C4 8°; C1-C2-C8-N9 -175°; C2 on C8 equatorial; C13 on C12 axial; C14 on C12 equatorial; C22 on C21 axial,0.60
4,C1-C2-C3-C4 -20°; C1-C2-C8-N9 178°; C2 on C8 equatorial; C13 on C12 axial; C14 on C12 equatorial; C22 on C21 axial; hydrogen bond N7-H···N9 2.15 Å,3.34
5,C1-C2-C3-C4 -119°; C1-C2-C8-N9 61°; C2 on C8 equatorial; C13 on C12 axial; C14 on C12 equatorial; C22 on C21 axial,10.59